Conformers, computed (gas phase, atoms numbered as in the SMILES, hydrogens last, machine-learned potential, ±0.1 kcal/mol)

**N#CC[C@@H]1CC[C@@H](S)C1=O**

conformer: shape | ΔE (kcal/mol)
1: C2-C3-C4-C5 53°; C6-C7-S8-H19 163° | 0.00
2: C2-C3-C4-C5 50°; C6-C7-S8-H19 169° | 0.08
3: C2-C3-C4-C5 -64°; C6-C7-S8-H19 163° | 0.15
4: C2-C3-C4-C5 -65°; C6-C7-S8-H19 169° | 0.72
5: C2-C3-C4-C5 53°; C6-C7-S8-H19 -57° | 1.57

**N#CC[C@@H]1CC[C@@H](c2ccc(N)cc2)C1=O**

1: C2-C3-C4-C5 -65°; C6-C7-C8-C9 65°; C10-C11-N12-H27 -157° | 0.00
2: C2-C3-C4-C5 54°; C6-C7-C8-C9 -180°; C10-C11-N12-H27 -27° | 0.02
3: C2-C3-C4-C5 -65°; C6-C7-C8-C9 -4°; C10-C11-N12-H27 -27° | 0.09
4: C2-C3-C4-C5 50°; C6-C7-C8-C9 176°; C10-C11-N12-H27 26° | 0.81
5: C2-C3-C4-C5 -67°; C6-C7-C8-C9 -5°; C10-C11-N12-H27 156° | 1.13

**N#CC[C@@H]1CC[C@@H](c2cccs2)C1=O**

1: C2-C3-C4-C5 54°; C6-C7-C8-C9 -139° | 0.00
2: C2-C3-C4-C5 -63°; C6-C7-C8-C9 -143° | 0.08
3: C2-C3-C4-C5 51°; C6-C7-C8-C9 147° | 0.80
4: C2-C3-C4-C5 -67°; C6-C7-C8-C9 146° | 1.15
5: C2-C3-C4-C5 51°; C6-C7-C8-C9 -142° | 1.52

**N#CC[C@@H]1CC[C@H](c2cccs2)C1=O**

1: C2-C3-C4-C5 -63°; C6-C7-C8-C9 143° | 0.00
2: C2-C3-C4-C5 53°; C6-C7-C8-C9 -93° | 0.01
3: C2-C3-C4-C5 -67°; C6-C7-C8-C9 135° | 0.61
4: C2-C3-C4-C5 49°; C6-C7-C8-C9 144° | 0.70
5: C2-C3-C4-C5 49°; C6-C7-C8-C9 135° | 0.72